# Calculated effects of one substituent (gas phase, 298.15 K, ±0.02 eV)

## Bond dissociation enthalpy

{"substituent": "phenyl", "molecule": "CC(=O)c1ccc(-c2ccccc2)o1", "product": "CC(=O)c1c[c]c(-c2ccccc2)o1 + [H]", "bond_dissociation_enthalpy_ev": 5.191}
{"substituent": "tert-butyl", "molecule": "CC(=O)c1ccc(C(C)(C)C)o1", "product": "CC(=O)c1c[c]c(C(C)(C)C)o1 + [H]", "bond_dissociation_enthalpy_ev": 5.192}
{"substituent": "cyclopropyl", "molecule": "CC(=O)c1ccc(C2CC2)o1", "product": "CC(=O)c1c[c]c(C2CC2)o1 + [H]", "bond_dissociation_enthalpy_ev": 5.197}
{"substituent": "ethyl", "molecule": "CCc1ccc(C(C)=O)o1", "product": "CCc1[c]cc(C(C)=O)o1 + [H]", "bond_dissociation_enthalpy_ev": 5.200}
{"substituent": "isopropyl", "molecule": "CC(=O)c1ccc(C(C)C)o1", "product": "CC(=O)c1c[c]c(C(C)C)o1 + [H]", "bond_dissociation_enthalpy_ev": 5.202}
{"substituent": "methyl", "molecule": "CC(=O)c1ccc(C)o1", "product": "CC(=O)c1c[c]c(C)o1 + [H]", "bond_dissociation_enthalpy_ev": 5.203}
{"substituent": "methylthio", "molecule": "CSc1ccc(C(C)=O)o1", "product": "CSc1[c]cc(C(C)=O)o1 + [H]", "bond_dissociation_enthalpy_ev": 5.216}
{"substituent": "dimethylamino", "molecule": "CC(=O)c1ccc(N(C)C)o1", "product": "CC(=O)c1c[c]c(N(C)C)o1 + [H]", "bond_dissociation_enthalpy_ev": 5.219}
{"substituent": "formyl", "molecule": "CC(=O)c1ccc(C=O)o1", "product": "CC(=O)c1c[c]c(C=O)o1 + [H]", "bond_dissociation_enthalpy_ev": 5.234}
{"substituent": "methoxy", "molecule": "COc1ccc(C(C)=O)o1", "product": "COc1[c]cc(C(C)=O)o1 + [H]", "bond_dissociation_enthalpy_ev": 5.239}
{"substituent": "methoxycarbonyl", "molecule": "COC(=O)c1ccc(C(C)=O)o1", "product": "COC(=O)c1[c]cc(C(C)=O)o1 + [H]", "bond_dissociation_enthalpy_ev": 5.239}
{"substituent": "carboxy", "molecule": "CC(=O)c1ccc(C(=O)O)o1", "product": "CC(=O)c1c[c]c(C(=O)O)o1 + [H]", "bond_dissociation_enthalpy_ev": 5.245}
{"substituent": "acetoxy", "molecule": "CC(=O)Oc1ccc(C(C)=O)o1", "product": "CC(=O)Oc1[c]cc(C(C)=O)o1 + [H]", "bond_dissociation_enthalpy_ev": 5.252}
{"substituent": "cyano", "molecule": "CC(=O)c1ccc(C#N)o1", "product": "CC(=O)c1c[c]c(C#N)o1 + [H]", "bond_dissociation_enthalpy_ev": 5.255}
{"substituent": "bromo", "molecule": "CC(=O)c1ccc(Br)o1", "product": "CC(=O)c1c[c]c(Br)o1 + [H]", "bond_dissociation_enthalpy_ev": 5.258}
{"substituent": "trifluoromethyl", "molecule": "CC(=O)c1ccc(C(F)(F)F)o1", "product": "CC(=O)c1c[c]c(C(F)(F)F)o1 + [H]", "bond_dissociation_enthalpy_ev": 5.260}
{"substituent": "hydroxy", "molecule": "CC(=O)c1ccc(O)o1", "product": "CC(=O)c1c[c]c(O)o1 + [H]", "bond_dissociation_enthalpy_ev": 5.274}
{"substituent": "methylsulfonyl", "molecule": "CC(=O)c1ccc(S(C)(=O)=O)o1", "product": "CC(=O)c1c[c]c(S(C)(=O)=O)o1 + [H]", "bond_dissociation_enthalpy_ev": 5.282}
{"substituent": "fluoro", "molecule": "CC(=O)c1ccc(F)o1", "product": "CC(=O)c1c[c]c(F)o1 + [H]", "bond_dissociation_enthalpy_ev": 5.293}
{"substituent": "nitro", "molecule": "CC(=O)c1ccc([N+](=O)[O-])o1", "product": "CC(=O)c1c[c]c([N+](=O)[O-])o1 + [H]", "bond_dissociation_enthalpy_ev": 5.300}

{"substituent": "trimethylsilyl", "molecule": "CC(=O)OCC[Si](C)(C)C", "product": "[CH3] + C[Si](C)(C)CCO[C]=O", "bond_dissociation_enthalpy_ev": 4.062}
{"substituent": "cyclobutyl", "molecule": "CC(=O)OCCC1CCC1", "product": "[CH3] + O=[C]OCCC1CCC1", "bond_dissociation_enthalpy_ev": 4.072}
{"substituent": "isopropyl", "molecule": "CC(=O)OCCC(C)C", "product": "[CH3] + CC(C)CCO[C]=O", "bond_dissociation_enthalpy_ev": 4.073}
{"substituent": "tert-butyl", "molecule": "CC(=O)OCCC(C)(C)C", "product": "[CH3] + CC(C)(C)CCO[C]=O", "bond_dissociation_enthalpy_ev": 4.075}
{"substituent": "2-thienyl", "molecule": "CC(=O)OCCc1cccs1", "product": "[CH3] + O=[C]OCCc1cccs1", "bond_dissociation_enthalpy_ev": 4.075}
{"substituent": "propargyl", "molecule": "C#CCCCOC(C)=O", "product": "C#CCCCO[C]=O + [CH3]", "bond_dissociation_enthalpy_ev": 4.078}
{"substituent": "silyl", "molecule": "CC(=O)OCC[SiH3]", "product": "[CH3] + O=[C]OCC[SiH3]", "bond_dissociation_enthalpy_ev": 4.080}
{"substituent": "dimethylphosphino", "molecule": "CC(=O)OCCP(C)C", "product": "[CH3] + CP(C)CCO[C]=O", "bond_dissociation_enthalpy_ev": 4.082}
{"substituent": "4-methoxyphenyl", "molecule": "COc1ccc(CCOC(C)=O)cc1", "product": "COc1ccc(CCO[C]=O)cc1 + [CH3]", "bond_dissociation_enthalpy_ev": 4.083}
{"substituent": "acetamido", "molecule": "CC(=O)NCCOC(C)=O", "product": "CC(=O)NCCO[C]=O + [CH3]", "bond_dissociation_enthalpy_ev": 4.084}
{"substituent": "chloromethyl", "molecule": "CC(=O)OCCCCl", "product": "[CH3] + O=[C]OCCCCl", "bond_dissociation_enthalpy_ev": 4.089}
{"substituent": "vinyl", "molecule": "C=CCCOC(C)=O", "product": "C=CCCO[C]=O + [CH3]", "bond_dissociation_enthalpy_ev": 4.092}
{"substituent": "4-chlorophenyl", "molecule": "CC(=O)OCCc1ccc(Cl)cc1", "product": "[CH3] + O=[C]OCCc1ccc(Cl)cc1", "bond_dissociation_enthalpy_ev": 4.100}
{"substituent": "hydroxy", "molecule": "CC(=O)OCCO", "product": "[CH3] + O=[C]OCCO", "bond_dissociation_enthalpy_ev": 4.101}
{"substituent": "acetoxy", "molecule": "CC(=O)OCCOC(C)=O", "product": "[CH3] + CC(=O)OCCO[C]=O", "bond_dissociation_enthalpy_ev": 4.104}
{"substituent": "4-pyridyl", "molecule": "CC(=O)OCCc1ccncc1", "product": "[CH3] + O=[C]OCCc1ccncc1", "bond_dissociation_enthalpy_ev": 4.107}
{"substituent": "difluoromethyl", "molecule": "CC(=O)OCCC(F)F", "product": "[CH3] + O=[C]OCCC(F)F", "bond_dissociation_enthalpy_ev": 4.109}
{"substituent": "methylthio", "molecule": "CSCCOC(C)=O", "product": "CSCCO[C]=O + [CH3]", "bond_dissociation_enthalpy_ev": 4.116}
{"substituent": "trifluoromethyl", "molecule": "CC(=O)OCCC(F)(F)F", "product": "[CH3] + O=[C]OCCC(F)(F)F", "bond_dissociation_enthalpy_ev": 4.140}
{"substituent": "cyano", "molecule": "CC(=O)OCCC#N", "product": "[CH3] + N#CCCO[C]=O", "bond_dissociation_enthalpy_ev": 4.162}

## Imine formation with methylamine with CN

{"substituent": "bromo", "molecule": "O=C(CBr)CCO", "product": "CN=C(CBr)CCO + O", "reaction_enthalpy_ev": -0.110}
{"substituent": "dimethylamino", "molecule": "CN(C)CC(=O)CCO", "product": "CN=C(CCO)CN(C)C + O", "reaction_enthalpy_ev": -0.088}
{"substituent": "vinyl", "molecule": "C=CCC(=O)CCO", "product": "C=CCC(CCO)=NC + O", "reaction_enthalpy_ev": -0.070}
{"substituent": "2-thienyl", "molecule": "O=C(CCO)Cc1cccs1", "product": "CN=C(CCO)Cc1cccs1 + O", "reaction_enthalpy_ev": -0.060}
{"substituent": "H", "molecule": "CC(=O)CCO", "product": "CN=C(C)CCO + O", "reaction_enthalpy_ev": -0.049}
{"substituent": "4-cyanophenyl", "molecule": "N#Cc1ccc(CC(=O)CCO)cc1", "product": "CN=C(CCO)Cc1ccc(C#N)cc1 + O", "reaction_enthalpy_ev": -0.048}
{"substituent": "fluoro", "molecule": "O=C(CF)CCO", "product": "CN=C(CF)CCO + O", "reaction_enthalpy_ev": -0.047}
{"substituent": "carbamoyl", "molecule": "NC(=O)CC(=O)CCO", "product": "CN=C(CCO)CC(N)=O + O", "reaction_enthalpy_ev": -0.043}
{"substituent": "dihydroxyboryl", "molecule": "O=C(CCO)CB(O)O", "product": "CN=C(CCO)CB(O)O + O", "reaction_enthalpy_ev": -0.035}
{"substituent": "isopropyl", "molecule": "CC(C)CC(=O)CCO", "product": "CN=C(CCO)CC(C)C + O", "reaction_enthalpy_ev": -0.024}
{"substituent": "difluoromethyl", "molecule": "O=C(CCO)CC(F)F", "product": "CN=C(CCO)CC(F)F + O", "reaction_enthalpy_ev": -0.005}
{"substituent": "methyl", "molecule": "CCC(=O)CCO", "product": "CCC(CCO)=NC + O", "reaction_enthalpy_ev": 0.002}
{"substituent": "cyanomethyl", "molecule": "N#CCCC(=O)CCO", "product": "CN=C(CCO)CCC#N + O", "reaction_enthalpy_ev": 0.004}
{"substituent": "methylsulfinyl", "molecule": "CS(=O)CC(=O)CCO", "product": "CN=C(CCO)CS(C)=O + O", "reaction_enthalpy_ev": 0.063}